## Electron affinities of radicals (computed, isolated molecules, 298.15 K, from a machine-learned potential, ±0.02 eV)

radical: anion, electron affinity (eV)
- COCC([CH]S(C)(=O)=O)(OC)OC: COCC([CH-]S(C)(=O)=O)(OC)OC, 2.445
- [CH2]S(=O)(=O)CC(COC)(OC)OC: [CH2-]S(=O)(=O)CC(COC)(OC)OC, 2.320
- [C]#CC(=C)C: [C-]#CC(=C)C, 3.056
- [C]#CC(C)=C[SiH3]: [C-]#CC(C)=C[SiH3], 3.366
- [C]#CC(C)=Cc1ccc(C)cc1: [C-]#CC(C)=Cc1ccc(C)cc1, 3.148
- [C]#CC=C(C)C(=O)O: [C-]#CC=C(C)C(=O)O, 3.592
- C#CC=C(C)C([O])=O: C#CC=C(C)C(=O)[O-], 3.676
- [C]#CC=C(C)c1ccc(C)cc1: [C-]#CC=C(C)c1ccc(C)cc1, 3.011